Conformers, computed (gas phase, atoms numbered as in the SMILES, hydrogens last, ±0.4 kJ/mol):

CS(=O)(=O)c1cc(CN)n[nH]1:

{"conformer": "1", "shape": "C1-S2-C5-C6 78°; C6-C7-C8-N9 34°; C7-C8-N9-H18 68°", "delta_e_kj_per_mol": 0.00}
{"conformer": "2", "shape": "C1-S2-C5-C6 -76°; C6-C7-C8-N9 43°; C7-C8-N9-H18 70°", "delta_e_kj_per_mol": 0.27}
{"conformer": "3", "shape": "C1-S2-C5-C6 -78°; C6-C7-C8-N9 -139°; C7-C8-N9-H18 61°", "delta_e_kj_per_mol": 1.89}
{"conformer": "4", "shape": "C1-S2-C5-C6 78°; C6-C7-C8-N9 -109°; C7-C8-N9-H18 -58°", "delta_e_kj_per_mol": 2.16}

CS(=O)(=O)c1cc(CO)[nH]n1:

{"conformer": "1", "shape": "C1-S2-C5-C6 -135°; C6-C7-C8-O9 141°; C7-C8-O9-H18 -69°", "delta_e_kj_per_mol": 0.00}
{"conformer": "2", "shape": "C1-S2-C5-C6 126°; C6-C7-C8-O9 -169°; C7-C8-O9-H18 -172°", "delta_e_kj_per_mol": 0.05}
{"conformer": "3", "shape": "C1-S2-C5-C6 -123°; C6-C7-C8-O9 63°; C7-C8-O9-H18 51°", "delta_e_kj_per_mol": 9.39}

CS(=O)(=O)c1cc(O)[nH]n1:

{"conformer": "1", "shape": "C1-S2-C5-C6 180°; C6-C7-O8-H15 0°", "delta_e_kj_per_mol": 0.00}
{"conformer": "2", "shape": "C1-S2-C5-C6 179°; C6-C7-O8-H15 -177°", "delta_e_kj_per_mol": 13.90}
{"conformer": "3", "shape": "C1-S2-C5-C6 -1°; C6-C7-O8-H15 -179°", "delta_e_kj_per_mol": 30.23}

CS(=O)(=O)c1cc(S)[nH]n1:

{"conformer": "1", "shape": "C1-S2-C5-C6 -128°; C6-C7-S8-H15 -93°", "delta_e_kj_per_mol": 0.00}
{"conformer": "2", "shape": "C1-S2-C5-C6 180°; C6-C7-S8-H15 0°", "delta_e_kj_per_mol": 9.84}
{"conformer": "3", "shape": "C1-S2-C5-C6 -180°; C6-C7-S8-H15 179°", "delta_e_kj_per_mol": 12.55}

CSc1cc(CN)[nH]n1:

{"conformer": "1", "shape": "C1-S2-C3-C4 178°; C4-C5-C6-N7 -152°; C5-C6-N7-H16 -169°", "delta_e_kj_per_mol": 0.00}
{"conformer": "2", "shape": "C1-S2-C3-C4 -178°; C4-C5-C6-N7 -88°; C5-C6-N7-H16 -58°", "delta_e_kj_per_mol": 8.68}
{"conformer": "3", "shape": "C1-S2-C3-C4 -178°; C4-C5-C6-N7 -25°; C5-C6-N7-H16 -64°", "delta_e_kj_per_mol": 10.15}

CSc1cc(N(C)C)[nH]n1:

{"conformer": "1", "shape": "C1-S2-C3-C4 180°; C4-C5-N6-C7 -138°", "delta_e_kj_per_mol": 0.00}
{"conformer": "2", "shape": "C1-S2-C3-C4 -179°; C4-C5-N6-C7 -17°", "delta_e_kj_per_mol": 0.08}
{"conformer": "3", "shape": "C1-S2-C3-C4 179°; C4-C5-N6-C7 1°", "delta_e_kj_per_mol": 0.11}
{"conformer": "4", "shape": "C1-S2-C3-C4 -54°; C4-C5-N6-C7 15°", "delta_e_kj_per_mol": 9.25}